**Isomers of C6H9BO3 (computed, gas phase, 298.15 K, ±0.2 kcal/mol)**

isomer: ΔH relative to the lowest isomer listed (kcal/mol)
- CC#C/C=C(\O)CB(O)O: 0.0
- CC#C/C=C(/O)CB(O)O: 3.5